# Computed isomers (isolated molecules, 298.15 K, ±0.3 kcal/mol)

## CH4BrNO2Si

isomer	ΔH relative to the lowest isomer listed (kcal/mol)
O=C(O)N([SiH3])Br	0.0
O=[N+]([O-])C[SiH2]Br	39.7

## C8H10F3NOS

isomer	ΔH relative to the lowest isomer listed (kcal/mol)
C#C[C@H]1CCCNS[C@@H]1OC(F)(F)F	0.0
C#C[C@H]1CCCNS[C@H]1OC(F)(F)F	1.1